## Computed bonds broken and formed (gas phase, 298.15 K, bond dissociation enthalpies in kJ/mol, ±2 kJ/mol)

CSc1ccc(CO)cc1 + methane, C → methanol, CO + CSc1ccc(C)cc1; broken O-C in CSc1ccc(CO)cc1 336.5, C-H in methane, C 438.0; formed O-C in methanol, CO 384.1, C-H in CSc1ccc(C)cc1 367.5; ΔH 774.5 - 751.6 = 22.9 kJ/mol